Calculated positions (Å), molecules relaxed and distorted. Atoms in the order of the SMILES, hydrogens last

O=C(O)CN(C(=O)O)C(F)(F)F:

5.710 eV higher:
Positions:
O1 -1.968 -0.036 0.704
C2 -1.218 -0.699 1.229
O3 -1.435 -1.589 2.078
C4 0.182 -0.886 0.572
N5 0.535 0.124 -0.356
C6 0.417 -0.175 -1.515
O7 -0.091 -1.438 -1.818
O8 0.699 0.700 -2.497
C9 0.856 1.638 0.035
F10 1.908 1.867 -0.345
F11 0.991 1.567 1.246
F12 -0.118 2.398 -0.434
H13 -2.437 -1.550 2.506
H14 0.419 -1.969 0.258
H15 0.914 -0.819 1.632
H16 0.481 0.376 -3.267

Relaxed:
Positions:
O1 -2.012 0.110 0.757
C2 -1.222 -0.682 1.181
O3 -1.489 -1.580 2.145
C4 0.213 -0.823 0.719
N5 0.555 0.140 -0.302
C6 0.350 -0.241 -1.614
O7 -0.026 -1.339 -1.934
O8 0.645 0.741 -2.473
C9 0.848 1.486 0.048
F10 2.048 1.861 -0.391
F11 0.854 1.591 1.375
F12 -0.035 2.354 -0.424
H13 -2.413 -1.453 2.397
H14 0.337 -1.814 0.292
H15 0.877 -0.733 1.572
H16 0.471 0.383 -3.350

CSCC(=O)N(C)Cc1ccc(F)cc1:

2.020 eV higher:
Positions:
C1 1.202 2.990 0.430
S2 2.211 2.222 -0.898
C3 2.957 0.963 0.217
C4 1.856 0.037 0.761
O5 1.550 0.225 2.027
N6 1.344 -1.007 0.106
C7 1.509 -1.103 -1.339
C8 0.313 -1.807 0.686
C9 -1.139 -1.233 0.321
C10 -1.861 -1.760 -0.714
C11 -3.140 -1.234 -1.130
C12 -3.544 0.010 -0.421
F13 -4.724 0.478 -0.685
C14 -2.778 0.512 0.642
C15 -1.519 -0.086 0.986
H16 1.817 3.377 1.155
H17 0.356 2.412 0.808
H18 0.728 3.844 -0.149
H19 3.457 1.364 0.985
H20 3.565 0.438 -0.431
H21 2.424 -0.690 -1.686
H22 0.599 -0.705 -1.967
H23 1.557 -2.183 -1.644
H24 0.332 -2.774 0.284
H25 0.433 -1.777 1.658
H26 -1.637 -2.682 -1.218
H27 -3.763 -1.650 -1.829
H28 -3.082 1.458 1.204
H29 -0.940 0.349 1.809

Relaxed:
Positions:
C1 1.169 3.034 0.351
S2 2.132 2.157 -0.894
C3 2.911 0.911 0.163
C4 1.883 0.006 0.807
O5 1.552 0.208 1.970
N6 1.343 -0.997 0.063
C7 1.505 -1.140 -1.370
C8 0.252 -1.766 0.655
C9 -1.101 -1.191 0.319
C10 -1.894 -1.754 -0.677
C11 -3.124 -1.196 -1.017
C12 -3.539 -0.064 -0.342
F13 -4.722 0.485 -0.662
C14 -2.780 0.521 0.657
C15 -1.558 -0.050 0.984
H16 1.821 3.435 1.123
H17 0.425 2.383 0.801
H18 0.673 3.852 -0.166
H19 3.450 1.402 0.969
H20 3.622 0.378 -0.464
H21 2.437 -0.701 -1.705
H22 0.686 -0.665 -1.913
H23 1.521 -2.203 -1.614
H24 0.327 -2.787 0.279
H25 0.408 -1.772 1.729
H26 -1.555 -2.642 -1.194
H27 -3.750 -1.622 -1.786
H28 -3.151 1.399 1.165
H29 -0.945 0.383 1.763

C/N=C(/CC#N)c1ccc(N)cc1:

Relaxed:
Positions:
C1 1.549 -2.654 0.124
N2 2.322 -1.438 -0.052
C3 1.735 -0.318 -0.196
C4 2.638 0.877 -0.456
C5 2.430 1.946 0.521
N6 2.257 2.780 1.302
C7 0.277 -0.039 -0.133
C8 -0.481 -0.431 0.971
C9 -1.832 -0.133 1.053
C10 -2.468 0.565 0.024
N11 -3.835 0.814 0.076
C12 -1.715 0.959 -1.085
C13 -0.361 0.672 -1.151
H14 1.613 -2.964 1.168
H15 0.498 -2.563 -0.153
H16 2.017 -3.435 -0.471
H17 3.671 0.539 -0.419
H18 2.445 1.287 -1.448
H19 -0.004 -0.957 1.785
H20 -2.399 -0.437 1.923
H21 -4.223 0.838 1.004
H22 -4.142 1.597 -0.476
H23 -2.194 1.496 -1.893
H24 0.200 0.998 -2.017

0.980 eV higher:
Positions:
C1 1.549 -2.654 0.124
N2 2.322 -1.438 -0.052
C3 1.735 -0.318 -0.196
C4 2.638 0.877 -0.456
C5 2.430 1.946 0.521
N6 2.257 2.780 1.302
C7 0.277 -0.039 -0.133
C8 -0.481 -0.431 0.971
C9 -1.832 -0.133 1.053
C10 -2.468 0.565 0.024
N11 -3.835 0.814 0.076
C12 -1.715 0.959 -1.085
C13 -0.361 0.672 -1.151
H14 1.631 -3.057 1.481
H15 0.498 -2.563 -0.153
H16 2.017 -3.435 -0.471
H17 3.671 0.539 -0.419
H18 2.445 1.287 -1.448
H19 -0.004 -0.957 1.785
H20 -2.399 -0.437 1.923
H21 -4.223 0.838 1.004
H22 -4.142 1.597 -0.476
H23 -2.194 1.496 -1.893
H24 0.200 0.998 -2.017